# Computed bond lengths and angles (gas phase, atoms numbered as in the SMILES, hydrogens last)

## C=C[C@H](OC/C=C\C(C)=O)c1ccc(N)cc1

{"bond": "C1=C2", "length_angstrom": 1.331}
{"bond": "C2-C3", "length_angstrom": 1.503}
{"bond": "C3-O4", "length_angstrom": 1.424}
{"bond": "O4-C5", "length_angstrom": 1.417}
{"bond": "C5-C6", "length_angstrom": 1.491}
{"bond": "C6=C7", "length_angstrom": 1.340}
{"bond": "C7-C8", "length_angstrom": 1.478}
{"bond": "C8-C9", "length_angstrom": 1.507}
{"bond": "C8=O10", "length_angstrom": 1.218}
{"bond": "C3-C11", "length_angstrom": 1.507}
{"bond": "C11:C12", "length_angstrom": 1.390}
{"bond": "C12:C13", "length_angstrom": 1.390}
{"bond": "C13:C14", "length_angstrom": 1.394}
{"bond": "C14-N15", "length_angstrom": 1.397}
{"bond": "C14:C16", "length_angstrom": 1.399}
{"bond": "C16:C17", "length_angstrom": 1.386}
{"bond": "C17:C11", "length_angstrom": 1.395}
{"bond": "C1-H18", "length_angstrom": 1.080}
{"bond": "C1-H19", "length_angstrom": 1.081}
{"bond": "C2-H20", "length_angstrom": 1.084}
{"bond": "C3-H21", "length_angstrom": 1.100}
{"bond": "C5-H22", "length_angstrom": 1.094}
{"bond": "C5-H23", "length_angstrom": 1.096}
{"bond": "C6-H24", "length_angstrom": 1.084}
{"bond": "C7-H25", "length_angstrom": 1.082}
{"bond": "C9-H26", "length_angstrom": 1.091}
{"bond": "C9-H27", "length_angstrom": 1.090}
{"bond": "C9-H28", "length_angstrom": 1.085}
{"bond": "C12-H29", "length_angstrom": 1.083}
{"bond": "C13-H30", "length_angstrom": 1.082}
{"bond": "N15-H31", "length_angstrom": 1.006}
{"bond": "N15-H32", "length_angstrom": 1.006}
{"bond": "C16-H33", "length_angstrom": 1.083}
{"bond": "C17-H34", "length_angstrom": 1.082}

{"angle": "C1-C2-C3", "value_degrees": 125.4}
{"angle": "C2-C3-O4", "value_degrees": 105.9}
{"angle": "C2-C3-C11", "value_degrees": 114.3}
{"angle": "O4-C3-C11", "value_degrees": 112.1}
{"angle": "C3-O4-C5", "value_degrees": 112.0}
{"angle": "O4-C5-C6", "value_degrees": 107.1}
{"angle": "C5-C6-C7", "value_degrees": 126.6}
{"angle": "C6-C7-C8", "value_degrees": 123.4}
{"angle": "C7-C8-C9", "value_degrees": 116.4}
{"angle": "C7-C8-O10", "value_degrees": 121.9}
{"angle": "C9-C8-O10", "value_degrees": 121.7}
{"angle": "C3-C11-C12", "value_degrees": 121.3}
{"angle": "C3-C11-C17", "value_degrees": 120.4}
{"angle": "C12-C11-C17", "value_degrees": 118.3}

## C=C[C@H](OC/C=C/C(C)=O)c1cccs1

{"bond": "C1=C2", "length_angstrom": 1.330}
{"bond": "C2-C3", "length_angstrom": 1.504}
{"bond": "C3-O4", "length_angstrom": 1.416}
{"bond": "O4-C5", "length_angstrom": 1.418}
{"bond": "C5-C6", "length_angstrom": 1.497}
{"bond": "C6=C7", "length_angstrom": 1.336}
{"bond": "C7-C8", "length_angstrom": 1.480}
{"bond": "C8-C9", "length_angstrom": 1.507}
{"bond": "C8=O10", "length_angstrom": 1.217}
{"bond": "C3-C11", "length_angstrom": 1.507}
{"bond": "C11:C12", "length_angstrom": 1.367}
{"bond": "C12:C13", "length_angstrom": 1.423}
{"bond": "C13:C14", "length_angstrom": 1.366}
{"bond": "C14:S15", "length_angstrom": 1.713}
{"bond": "S15:C11", "length_angstrom": 1.720}
{"bond": "C1-H16", "length_angstrom": 1.079}
{"bond": "C1-H17", "length_angstrom": 1.080}
{"bond": "C2-H18", "length_angstrom": 1.083}
{"bond": "C3-H19", "length_angstrom": 1.099}
{"bond": "C5-H20", "length_angstrom": 1.095}
{"bond": "C5-H21", "length_angstrom": 1.090}
{"bond": "C6-H22", "length_angstrom": 1.084}
{"bond": "C7-H23", "length_angstrom": 1.084}
{"bond": "C9-H24", "length_angstrom": 1.091}
{"bond": "C9-H25", "length_angstrom": 1.090}
{"bond": "C9-H26", "length_angstrom": 1.085}
{"bond": "C12-H27", "length_angstrom": 1.080}
{"bond": "C13-H28", "length_angstrom": 1.079}
{"bond": "C14-H29", "length_angstrom": 1.077}

{"angle": "C1-C2-C3", "value_degrees": 124.7}
{"angle": "C2-C3-O4", "value_degrees": 108.7}
{"angle": "C2-C3-C11", "value_degrees": 110.6}
{"angle": "O4-C3-C11", "value_degrees": 112.5}
{"angle": "C3-O4-C5", "value_degrees": 114.3}
{"angle": "O4-C5-C6", "value_degrees": 113.4}
{"angle": "C5-C6-C7", "value_degrees": 123.5}
{"angle": "C6-C7-C8", "value_degrees": 124.1}
{"angle": "C7-C8-C9", "value_degrees": 118.8}
{"angle": "C7-C8-O10", "value_degrees": 119.6}
{"angle": "C9-C8-O10", "value_degrees": 121.5}
{"angle": "C3-C11-C12", "value_degrees": 127.9}
{"angle": "C3-C11-S15", "value_degrees": 121.0}
{"angle": "C12-C11-S15", "value_degrees": 111.1}

## C=C[C@H](OC/C=C/C(C)C)[C@H]1CO1

{"bond": "C1=C2", "length_angstrom": 1.331}
{"bond": "C2-C3", "length_angstrom": 1.503}
{"bond": "C3-O4", "length_angstrom": 1.413}
{"bond": "O4-C5", "length_angstrom": 1.427}
{"bond": "C5-C6", "length_angstrom": 1.495}
{"bond": "C6=C7", "length_angstrom": 1.334}
{"bond": "C7-C8", "length_angstrom": 1.498}
{"bond": "C8-C9", "length_angstrom": 1.527}
{"bond": "C8-C10", "length_angstrom": 1.527}
{"bond": "C3-C11", "length_angstrom": 1.506}
{"bond": "C11-C12", "length_angstrom": 1.457}
{"bond": "C12-O13", "length_angstrom": 1.435}
{"bond": "O13-C11", "length_angstrom": 1.427}
{"bond": "C1-H14", "length_angstrom": 1.080}
{"bond": "C1-H15", "length_angstrom": 1.081}
{"bond": "C2-H16", "length_angstrom": 1.084}
{"bond": "C3-H17", "length_angstrom": 1.097}
{"bond": "C5-H18", "length_angstrom": 1.089}
{"bond": "C5-H19", "length_angstrom": 1.094}
{"bond": "C6-H20", "length_angstrom": 1.086}
{"bond": "C7-H21", "length_angstrom": 1.089}
{"bond": "C8-H22", "length_angstrom": 1.093}
{"bond": "C9-H23", "length_angstrom": 1.090}
{"bond": "C9-H24", "length_angstrom": 1.090}
{"bond": "C9-H25", "length_angstrom": 1.091}
{"bond": "C10-H26", "length_angstrom": 1.091}
{"bond": "C10-H27", "length_angstrom": 1.090}
{"bond": "C10-H28", "length_angstrom": 1.089}
{"bond": "C11-H29", "length_angstrom": 1.084}
{"bond": "C12-H30", "length_angstrom": 1.083}
{"bond": "C12-H31", "length_angstrom": 1.082}

{"angle": "C1-C2-C3", "value_degrees": 124.3}
{"angle": "C2-C3-O4", "value_degrees": 112.7}
{"angle": "C2-C3-C11", "value_degrees": 110.7}
{"angle": "O4-C3-C11", "value_degrees": 106.9}
{"angle": "C3-O4-C5", "value_degrees": 112.9}
{"angle": "O4-C5-C6", "value_degrees": 111.6}
{"angle": "C5-C6-C7", "value_degrees": 123.7}
{"angle": "C6-C7-C8", "value_degrees": 125.3}
{"angle": "C7-C8-C9", "value_degrees": 110.2}
{"angle": "C7-C8-C10", "value_degrees": 110.5}
{"angle": "C9-C8-C10", "value_degrees": 110.5}
{"angle": "C3-C11-C12", "value_degrees": 120.4}
{"angle": "C3-C11-O13", "value_degrees": 114.7}
{"angle": "C12-C11-O13", "value_degrees": 59.6}

## C=C[C@H](OC/C=C\C(C)C)[C@H]1CO1

{"bond": "C1=C2", "length_angstrom": 1.331}
{"bond": "C2-C3", "length_angstrom": 1.499}
{"bond": "C3-O4", "length_angstrom": 1.421}
{"bond": "O4-C5", "length_angstrom": 1.427}
{"bond": "C5-C6", "length_angstrom": 1.498}
{"bond": "C6=C7", "length_angstrom": 1.336}
{"bond": "C7-C8", "length_angstrom": 1.500}
{"bond": "C8-C9", "length_angstrom": 1.528}
{"bond": "C8-C10", "length_angstrom": 1.528}
{"bond": "C3-C11", "length_angstrom": 1.504}
{"bond": "C11-C12", "length_angstrom": 1.457}
{"bond": "C12-O13", "length_angstrom": 1.434}
{"bond": "O13-C11", "length_angstrom": 1.425}
{"bond": "C1-H14", "length_angstrom": 1.080}
{"bond": "C1-H15", "length_angstrom": 1.082}
{"bond": "C2-H16", "length_angstrom": 1.085}
{"bond": "C3-H17", "length_angstrom": 1.096}
{"bond": "C5-H18", "length_angstrom": 1.092}
{"bond": "C5-H19", "length_angstrom": 1.089}
{"bond": "C6-H20", "length_angstrom": 1.084}
{"bond": "C7-H21", "length_angstrom": 1.088}
{"bond": "C8-H22", "length_angstrom": 1.091}
{"bond": "C9-H23", "length_angstrom": 1.091}
{"bond": "C9-H24", "length_angstrom": 1.090}
{"bond": "C9-H25", "length_angstrom": 1.090}
{"bond": "C10-H26", "length_angstrom": 1.089}
{"bond": "C10-H27", "length_angstrom": 1.090}
{"bond": "C10-H28", "length_angstrom": 1.091}
{"bond": "C11-H29", "length_angstrom": 1.085}
{"bond": "C12-H30", "length_angstrom": 1.082}
{"bond": "C12-H31", "length_angstrom": 1.083}

{"angle": "C1-C2-C3", "value_degrees": 124.1}
{"angle": "C2-C3-O4", "value_degrees": 111.0}
{"angle": "C2-C3-C11", "value_degrees": 111.3}
{"angle": "O4-C3-C11", "value_degrees": 105.8}
{"angle": "C3-O4-C5", "value_degrees": 112.7}
{"angle": "O4-C5-C6", "value_degrees": 111.2}
{"angle": "C5-C6-C7", "value_degrees": 126.8}
{"angle": "C6-C7-C8", "value_degrees": 128.1}
{"angle": "C7-C8-C9", "value_degrees": 109.6}
{"angle": "C7-C8-C10", "value_degrees": 110.2}
{"angle": "C9-C8-C10", "value_degrees": 110.3}
{"angle": "C3-C11-C12", "value_degrees": 120.3}
{"angle": "C3-C11-O13", "value_degrees": 115.2}
{"angle": "C12-C11-O13", "value_degrees": 59.7}

## C=C[C@H](OC/C=C\C(C)C)[C@@H]1CO1

{"bond": "C1=C2", "length_angstrom": 1.331}
{"bond": "C2-C3", "length_angstrom": 1.496}
{"bond": "C3-O4", "length_angstrom": 1.418}
{"bond": "O4-C5", "length_angstrom": 1.431}
{"bond": "C5-C6", "length_angstrom": 1.497}
{"bond": "C6=C7", "length_angstrom": 1.337}
{"bond": "C7-C8", "length_angstrom": 1.500}
{"bond": "C8-C9", "length_angstrom": 1.527}
{"bond": "C8-C10", "length_angstrom": 1.528}
{"bond": "C3-C11", "length_angstrom": 1.508}
{"bond": "C11-C12", "length_angstrom": 1.459}
{"bond": "C12-O13", "length_angstrom": 1.431}
{"bond": "O13-C11", "length_angstrom": 1.435}
{"bond": "C1-H14", "length_angstrom": 1.080}
{"bond": "C1-H15", "length_angstrom": 1.082}
{"bond": "C2-H16", "length_angstrom": 1.084}
{"bond": "C3-H17", "length_angstrom": 1.096}
{"bond": "C5-H18", "length_angstrom": 1.089}
{"bond": "C5-H19", "length_angstrom": 1.089}
{"bond": "C6-H20", "length_angstrom": 1.085}
{"bond": "C7-H21", "length_angstrom": 1.088}
{"bond": "C8-H22", "length_angstrom": 1.089}
{"bond": "C9-H23", "length_angstrom": 1.092}
{"bond": "C9-H24", "length_angstrom": 1.090}
{"bond": "C9-H25", "length_angstrom": 1.090}
{"bond": "C10-H26", "length_angstrom": 1.090}
{"bond": "C10-H27", "length_angstrom": 1.089}
{"bond": "C10-H28", "length_angstrom": 1.092}
{"bond": "C11-H29", "length_angstrom": 1.085}
{"bond": "C12-H30", "length_angstrom": 1.082}
{"bond": "C12-H31", "length_angstrom": 1.084}

{"angle": "C1-C2-C3", "value_degrees": 123.6}
{"angle": "C2-C3-O4", "value_degrees": 106.9}
{"angle": "C2-C3-C11", "value_degrees": 110.2}
{"angle": "O4-C3-C11", "value_degrees": 111.0}
{"angle": "C3-O4-C5", "value_degrees": 113.8}
{"angle": "O4-C5-C6", "value_degrees": 111.2}
{"angle": "C5-C6-C7", "value_degrees": 126.9}
{"angle": "C6-C7-C8", "value_degrees": 128.2}
{"angle": "C7-C8-C9", "value_degrees": 109.8}
{"angle": "C7-C8-C10", "value_degrees": 109.9}
{"angle": "C9-C8-C10", "value_degrees": 110.4}
{"angle": "C3-C11-C12", "value_degrees": 120.6}
{"angle": "C3-C11-O13", "value_degrees": 116.7}
{"angle": "C12-C11-O13", "value_degrees": 59.3}

## C=C[C@H](OC/C=C/C(C)C)[S@](C)=O

{"bond": "C1=C2", "length_angstrom": 1.331}
{"bond": "C2-C3", "length_angstrom": 1.488}
{"bond": "C3-O4", "length_angstrom": 1.397}
{"bond": "O4-C5", "length_angstrom": 1.436}
{"bond": "C5-C6", "length_angstrom": 1.493}
{"bond": "C6=C7", "length_angstrom": 1.333}
{"bond": "C7-C8", "length_angstrom": 1.497}
{"bond": "C8-C9", "length_angstrom": 1.527}
{"bond": "C8-C10", "length_angstrom": 1.529}
{"bond": "C3-S11", "length_angstrom": 1.858}
{"bond": "S11-C12", "length_angstrom": 1.794}
{"bond": "S11=O13", "length_angstrom": 1.486}
{"bond": "C1-H14", "length_angstrom": 1.080}
{"bond": "C1-H15", "length_angstrom": 1.080}
{"bond": "C2-H16", "length_angstrom": 1.083}
{"bond": "C3-H17", "length_angstrom": 1.095}
{"bond": "C5-H18", "length_angstrom": 1.088}
{"bond": "C5-H19", "length_angstrom": 1.094}
{"bond": "C6-H20", "length_angstrom": 1.085}
{"bond": "C7-H21", "length_angstrom": 1.089}
{"bond": "C8-H22", "length_angstrom": 1.093}
{"bond": "C9-H23", "length_angstrom": 1.089}
{"bond": "C9-H24", "length_angstrom": 1.091}
{"bond": "C9-H25", "length_angstrom": 1.090}
{"bond": "C10-H26", "length_angstrom": 1.092}
{"bond": "C10-H27", "length_angstrom": 1.090}
{"bond": "C10-H28", "length_angstrom": 1.089}
{"bond": "C12-H29", "length_angstrom": 1.089}
{"bond": "C12-H30", "length_angstrom": 1.087}
{"bond": "C12-H31", "length_angstrom": 1.087}

{"angle": "C1-C2-C3", "value_degrees": 123.8}
{"angle": "C2-C3-O4", "value_degrees": 112.9}
{"angle": "C2-C3-S11", "value_degrees": 110.9}
{"angle": "O4-C3-S11", "value_degrees": 108.4}
{"angle": "C3-O4-C5", "value_degrees": 113.8}
{"angle": "O4-C5-C6", "value_degrees": 112.4}
{"angle": "C5-C6-C7", "value_degrees": 123.1}
{"angle": "C6-C7-C8", "value_degrees": 125.4}
{"angle": "C7-C8-C9", "value_degrees": 110.8}
{"angle": "C7-C8-C10", "value_degrees": 109.5}
{"angle": "C9-C8-C10", "value_degrees": 110.7}
{"angle": "C3-S11-C12", "value_degrees": 96.6}
{"angle": "C3-S11-O13", "value_degrees": 106.3}
{"angle": "C12-S11-O13", "value_degrees": 107.5}